Enthalpies of homolysis (computed, isolated molecules, 298.15 K, machine-learned potential, ±2 kJ/mol)

C=COC(=O)CC(=C)C

| bond | radicals formed | enthalpy of homolysis (kJ/mol) |
| --- | --- | --- |
| C-O | [CH]=C (vinyl radical) + C=C(C)CC([O])=O | 420.3 |
| C-O | C=C[O] + C=C(C)C[C]=O | 316.8 |
| C-C | C=CO[C]=O + [CH2]C(=C)C | 335.1 |
| C-C | [CH2]C(=O)OC=C + C=[C]C | 393.7 |
| C-C | C=[C]CC(=O)OC=C + [CH3] (methyl radical) | 422.9 |
| C-H | [CH]=COC(=O)CC(=C)C + [H] (hydrogen atom) | 477.4 |
| C-H | C=[C]OC(=O)CC(=C)C + [H] (hydrogen atom) | 472.1 |
| C-H | C=COC(=O)[CH]C(=C)C + [H] (hydrogen atom) | 347.2 |
| C-H | [CH]=C(C)CC(=O)OC=C + [H] (hydrogen atom) | 469.7 |
| C-H | [CH2]C(=C)CC(=O)OC=C + [H] (hydrogen atom) | 373.2 |

C=COC(=O)CC1CC1

| bond | radicals formed | enthalpy of homolysis (kJ/mol) |
| --- | --- | --- |
| C-O | [CH]=C (vinyl radical) + [O]C(=O)CC1CC1 | 420.4 |
| C-O | C=C[O] + O=[C]CC1CC1 | 318.7 |
| C-C | C=CO[C]=O + [CH2]C1CC1 | 379.8 |
| C-C | [CH2]C(=O)OC=C + [CH]1CC1 | 395.4 |
| C-H | [CH]=COC(=O)CC1CC1 + [H] (hydrogen atom) | 477.3 |
| C-H | C=[C]OC(=O)CC1CC1 + [H] (hydrogen atom) | 471.9 |
| C-H | C=COC(=O)[CH]C1CC1 + [H] (hydrogen atom) | 375.2 |
| C-H | C=COC(=O)C[C]1CC1 + [H] (hydrogen atom) | 448.7 |
| C-H | C=COC(=O)CC1[CH]C1 + [H] (hydrogen atom) | 456.9 |

C=COC(=O)CC1CO1

| bond | radicals formed | enthalpy of homolysis (kJ/mol) |
| --- | --- | --- |
| C-O | [CH]=C (vinyl radical) + [O]C(=O)CC1CO1 | 424.2 |
| C-O | C=C[O] + O=[C]CC1CO1 | 319.9 |
| C-C | C=CO[C]=O + [CH2]C1CO1 | 379.2 |
| C-C | [CH2]C(=O)OC=C + [CH]1CO1 | 382.4 |
| C-H | [CH]=COC(=O)CC1CO1 + [H] (hydrogen atom) | 477.7 |
| C-H | C=[C]OC(=O)CC1CO1 + [H] (hydrogen atom) | 472.9 |
| C-H | C=COC(=O)[CH]C1CO1 + [H] (hydrogen atom) | 386.3 |
| C-H | C=COC(=O)C[C]1CO1 + [H] (hydrogen atom) | 434.1 |
| C-H | C=COC(=O)CC1[CH]O1 + [H] (hydrogen atom) | 434.3 |

C=COC(=O)CCC

| bond | radicals formed | enthalpy of homolysis (kJ/mol) |
| --- | --- | --- |
| C-O | [CH]=C (vinyl radical) + CCCC([O])=O | 420.7 |
| C-O | C=C[O] + CCC[C]=O | 319.2 |
| C-C | C=CO[C]=O + [CH2]CC | 393.7 |
| C-C | [CH2]C(=O)OC=C + [CH2]C (ethyl radical) | 357.5 |
| C-C | [CH2]CC(=O)OC=C + [CH3] (methyl radical) | 375.8 |
| C-H | [CH]=COC(=O)CCC + [H] (hydrogen atom) | 477.4 |
| C-H | C=[C]OC(=O)CCC + [H] (hydrogen atom) | 471.8 |
| C-H | C=COC(=O)[CH]CC + [H] (hydrogen atom) | 392.5 |
| C-H | C=COC(=O)C[CH]C + [H] (hydrogen atom) | 414.8 |
| C-H | [CH2]CCC(=O)OC=C + [H] (hydrogen atom) | 425.1 |